# Conformers, computed (isolated molecules, atoms numbered as in the SMILES, hydrogens last, ±0.4 kJ/mol)

## CO[C@H]1[C@H]2[C@H](c3ccc([N+](=O)[O-])cc3)[C@@H]12

conformer: shape | energy above the lowest (kJ/mol)
1: C1-O2-C3-C4 -149°; C4-C5-C6-C7 145°; C8-C9-N10-O11 -2° | 0.0
2: C1-O2-C3-C4 -148°; C4-C5-C6-C7 -118°; C8-C9-N10-O11 -179° | 9.0

## COc1ccc([C@H]2[C@@H]3[C@@H](F)[C@H]23)cc1

1: C1-O2-C3-C4 0°; C5-C6-C7-C8 -35° | 0.0
2: C1-O2-C3-C4 179°; C5-C6-C7-C8 -126° | 7.9

## COc1ccc([C@H]2[C@@H]3[C@H](OC(C)=O)[C@H]23)cc1

1: C1-O2-C3-C4 -1°; C5-C6-C7-C8 143°; C8-C9-O10-C11 -164°; C9-O10-C11-C12 178° | 0.0
2: C1-O2-C3-C4 -1°; C5-C6-C7-C8 -125°; C8-C9-O10-C11 -164°; C9-O10-C11-C12 178° | 8.3
3: C1-O2-C3-C4 -179°; C5-C6-C7-C8 -128°; C8-C9-O10-C11 -164°; C9-O10-C11-C12 179° | 8.4
4: C1-O2-C3-C4 0°; C5-C6-C7-C8 -137°; C8-C9-O10-C11 -163°; C9-O10-C11-C12 178° | 8.5
5: C1-O2-C3-C4 0°; C5-C6-C7-C8 79°; C8-C9-O10-C11 92°; C9-O10-C11-C12 -179° | 8.5

## COc1ccc([C@H]2[C@@H]3[C@@H](OC(C)=O)[C@H]23)cc1

1: C1-O2-C3-C4 0°; C5-C6-C7-C8 144°; C8-C9-O10-C11 161°; C9-O10-C11-C12 177° | 0.0
2: C1-O2-C3-C4 179°; C5-C6-C7-C8 144°; C8-C9-O10-C11 162°; C9-O10-C11-C12 178° | 0.5
3: C1-O2-C3-C4 179°; C5-C6-C7-C8 78°; C8-C9-O10-C11 -97°; C9-O10-C11-C12 180° | 7.5
4: C1-O2-C3-C4 -1°; C5-C6-C7-C8 -148°; C8-C9-O10-C11 -98°; C9-O10-C11-C12 -178° | 8.0
5: C1-O2-C3-C4 -179°; C5-C6-C7-C8 -129°; C8-C9-O10-C11 160°; C9-O10-C11-C12 178° | 8.0

## CP(C)[C@H]1[C@H]2[C@@H](Br)[C@H]21

conformer: shape; energy above the lowest (kJ/mol)
1: C1-P2-C4-C5 91°; 0.0
2: C1-P2-C4-C5 10°; 19.5